## Calculated isomers of C8H16NO2P (gas phase, 298.15 K, machine-learned potential, ±0.2 kcal/mol)

isomer: relative enthalpy (kcal/mol)
CO/C(CC(C)=O)=N/CP(C)C: 0.0
CO/C(CC(C)=O)=N\CP(C)C: 4.9